# Reaction thermochemistry (calculated, gas phase, 298.15 K, machine-learned potential, ±3 kJ/mol)

reaction,ΔH (kJ/mol),ΔG (kJ/mol)
CC(=O)OC1CCNCC1 + O (water) ⇌ CC(=O)O (acetic acid) + OC1CCNCC1,18,12
CC(=O)OC1CCNCC1 + C (methane) ⇌ CC (ethane) + O=COC1CCNCC1,43,43
CC(=O)OC1CCNCC1 + ClCl (chlorine) ⇌ CC(=O)OC1CCNC(Cl)C1 + Cl (hydrogen chloride),-133,-131
CC(=O)OC1CCNCC1 + ClCl (chlorine) ⇌ O=C(CCl)OC1CCNCC1 + Cl (hydrogen chloride),-97,-93
CC(=O)ON1CCC(C(C)(C)C)CC1 + C (methane) ⇌ CC (ethane) + CC(=O)ON1CCC(C(C)C)CC1,19,12
CC(=O)ON1CCC(C(C)(C)C)CC1 + ClCl (chlorine) ⇌ CC(C)(C)C1CCN(OC(=O)CCl)CC1 + Cl (hydrogen chloride),-96,-92
CC(=O)ON1CCC(C(C)(C)C)CC1 + C (methane) ⇌ CC (ethane) + CC(C)(C)C1CCN(OC=O)CC1,38,36
CC(=O)ON1CCC(C(C)(C)C)CC1 + ClCl (chlorine) ⇌ CC(=O)ON1CCC(C(C)(C)C)CC1Cl + Cl (hydrogen chloride),-120,-116
CC(=O)ON1CCC(C(C)=O)CC1 + NO (hydroxylamine) ⇌ CC(=O)ON1CCC(C(C)=NO)CC1 + O (water),-44,-35
CC(=O)ON1CCC(C(C)=O)CC1 + CN (methylamine) ⇌ CN=C(C)C1CCN(OC(C)=O)CC1 + O (water),-3,2
CC(=O)ON1CCC(C(C)=O)CC1 + ClCl (chlorine) ⇌ CC(=O)ON1CCC(C(C)=O)C(Cl)C1 + Cl (hydrogen chloride),-118,-115
CC(=O)ON1CCC(C(C)=O)CC1 + CO (methanol) ⇌ COC(C)(O)C1CCN(OC(C)=O)CC1,-37,21
CC(=O)ON1CCC(C(C)=O)CC1 + O (water) ⇌ CC(=O)ON1CCC(C(C)(O)O)CC1,-23,28
CC(=O)ON1CCC(C(C)=O)CC1 + C#N (hydrogen cyanide) ⇌ CC(=O)ON1CCC(C(C)(O)C#N)CC1,-46,4
CC(=O)ON1CCC(C(C)=O)CC1 + ClCl (chlorine) ⇌ CC(=O)ON1CCC(C(=O)CCl)CC1 + Cl (hydrogen chloride),-107,-103
CC(=O)ON1CCC(C(C)=O)CC1 + [H][H] (hydrogen) ⇌ CC(=O)ON1CCC(C(C)O)CC1,-55,-17
CC(=O)ON1CCC(C)CC1 + ClCl (chlorine) ⇌ CC1CCN(OC(=O)CCl)CC1 + Cl (hydrogen chloride),-99,-93
CC(=O)ON1CCC(C)CC1 + ClCl (chlorine) ⇌ CC(=O)ON1CCC(C)C(Cl)C1 + Cl (hydrogen chloride),-129,-126
CC(=O)ON1CCC(C)CC1 + C (methane) ⇌ CC (ethane) + CC1CCN(OC=O)CC1,35,34
CC(=O)ON1CCC(C2CC2)CC1 + [H][H] (hydrogen) ⇌ CCCC1CCN(OC(C)=O)CC1,-151,-118
CC(=O)ON1CCC(C2CC2)CC1 + C (methane) ⇌ CC (ethane) + O=CON1CCC(C2CC2)CC1,40,39
CC(=O)ON1CCC(C2CC2)CC1 + [H][H] (hydrogen) ⇌ CC(=O)ON1CCC(C(C)C)CC1,-150,-117
CC(=O)ON1CCC(C2CC2)CC1 + ClCl (chlorine) ⇌ CC(=O)ON1CCC(C2CC2)CC1Cl + Cl (hydrogen chloride),-135,-131
CC(=O)ON1CCC(C2CC2)CC1 + ClCl (chlorine) ⇌ CC(=O)ON1CCC(C2CC2)C(Cl)C1 + Cl (hydrogen chloride),-126,-123
CC(=O)ON1CCC(C=O)CC1 + [H][H] (hydrogen) ⇌ CC(=O)ON1CCC(CO)CC1,-74,-37
CC(=O)ON1CCC(C=O)CC1 + CN (methylamine) ⇌ CN=CC1CCN(OC(C)=O)CC1 + O (water),0,7
CC(=O)ON1CCC(C=O)CC1 + OO (hydrogen peroxide) ⇌ CC(=O)ON1CCC(C(=O)O)CC1 + O (water),-371,-364
CC(=O)ON1CCC(C=O)CC1 + C (methane) ⇌ C=O (formaldehyde) + CC(=O)ON1CCC(C)CC1,42,37
CC(=O)ON1CCC(C=O)CC1 + ClCl (chlorine) ⇌ CC(=O)ON1CCC(Cl)(C=O)CC1 + Cl (hydrogen chloride),-128,-124
CC(=O)ON1CCC(C=O)CC1 + O (water) ⇌ CC(=O)ON1CCC(C(O)O)CC1,-33,15
CC(=O)ON1CCC(C=O)CC1 + C (methane) ⇌ CC (ethane) + O=CON1CCC(C=O)CC1,39,37
CC(=O)ON1CCC(C=O)CC1 + C#N (hydrogen cyanide) ⇌ CC(=O)ON1CCC(C(O)C#N)CC1,-57,-10
CC(=O)ON1CCC(CN)CC1 + ClCl (chlorine) ⇌ CC(=O)ON1CCC(Cl)(CN)CC1 + Cl (hydrogen chloride),-143,-138
CC(=O)ON1CCC(CN)CC1 + ClCl (chlorine) ⇌ CC(=O)ON1CCC(C(N)Cl)CC1 + Cl (hydrogen chloride),-138,-133
CC(=O)ON1CCC(CN)CC1 + C (methane) ⇌ CC(=O)ON1CCC(C)CC1 + CN (methylamine),21,12
CC(=O)ON1CCC(Cl)CC1 + ClCl (chlorine) ⇌ CC(=O)ON1CCC(Cl)C(Cl)C1 + Cl (hydrogen chloride),-120,-117
CC(=O)ON1CCC(Cl)CC1 + ClCl (chlorine) ⇌ O=C(CCl)ON1CCC(Cl)CC1 + Cl (hydrogen chloride),-98,-93
CC(=O)ON1CCC(Cl)CC1 ⇌ CC(=O)ON1CC=CCC1 + Cl (hydrogen chloride),71,24
CC(=O)ON1CCC(Cl)CC1 + O (water) ⇌ CC(=O)ON1CCC(O)CC1 + Cl (hydrogen chloride),20,22
CC(=O)ON1CCC(Cl)CC1 + C (methane) ⇌ CC (ethane) + O=CON1CCC(Cl)CC1,37,36
CC(=O)ON1CCC(F)CC1 + ClCl (chlorine) ⇌ O=C(CCl)ON1CCC(F)CC1 + Cl (hydrogen chloride),-98,-93
CC(=O)ON1CCC(F)CC1 + C (methane) ⇌ CC (ethane) + O=CON1CCC(F)CC1,37,36
CC(=O)ON1CCC(F)CC1 + ClCl (chlorine) ⇌ CC(=O)ON1CCC(F)(Cl)CC1 + Cl (hydrogen chloride),-135,-131
CC(=O)ON1CCC(O)CC1 ⇌ CC(=O)ON1CCC(=O)CC1 + [H][H] (hydrogen),69,31
CC(=O)ON1CCC(O)CC1 + ClCl (chlorine) ⇌ CC(=O)ON1CCC(O)CC1Cl + Cl (hydrogen chloride),-138,-134
CC(=O)ON1CCC(O)CC1 + C (methane) ⇌ CC (ethane) + O=CON1CCC(O)CC1,40,39
CC(=O)ON1CCC(O)CC1 + ClCl (chlorine) ⇌ O=C(CCl)ON1CCC(O)CC1 + Cl (hydrogen chloride),-95,-90
CC(=O)ON1CCC(O)CC1 ⇌ CC(=O)ON1CC=CCC1 + O (water),51,2
CC(=O)ON1CCC([N+](=O)[O-])CC1 + ClCl (chlorine) ⇌ CC(=O)ON1CCC([N+](=O)[O-])C(Cl)C1 + Cl (hydrogen chloride),-115,-114
CC(=O)ON1CCC([N+](=O)[O-])CC1 + ClCl (chlorine) ⇌ CC(=O)ON1CCC([N+](=O)[O-])CC1Cl + Cl (hydrogen chloride),-135,-133
CC(=O)ON1CCC([N+](=O)[O-])CC1 + C (methane) ⇌ CC (ethane) + O=CON1CCC([N+](=O)[O-])CC1,42,38
CC(=O)ON1CCC([N+](=O)[O-])CC1 + 3 [H][H] (hydrogen) ⇌ CC(=O)ON1CCC(N)CC1 + 2 O (water),-431,-419
CC(C)(C)C1CCN(C#N)CC1 + C (methane) ⇌ CC(C)C (isobutane) + CC1CCN(C#N)CC1,9,0
CC(C)(C)C1CCN(C#N)CC1 + ClCl (chlorine) ⇌ CC(C)(C)C1CCN(C#N)C(Cl)C1 + Cl (hydrogen chloride),-136,-132
CC(C)(C)C1CCN(C#N)CC1 + O (water) ⇌ CC(C)(C)C1CCN(C(N)=O)CC1,-119,-70
CC(C)(C)C1CCN(C#N)CC1 + C (methane) ⇌ CC (ethane) + CC(C)C1CCN(C#N)CC1,16,10
CC(C)(C)C1CCN(C#N)CC1 + ClCl (chlorine) ⇌ CC(C)(CCl)C1CCN(C#N)CC1 + Cl (hydrogen chloride),-115,-113